Conformers, computed (gas phase, atoms numbered as in the SMILES, hydrogens last, ±0.004 eV)

C=CCC/C([SiH3])=N/C

conformer	shape	ΔE (eV)
1	C1-C2-C3-C4 -113°; C2-C3-C4-C5 65°; C3-C4-C5-Si6 -87°	0.000
2	C1-C2-C3-C4 -123°; C2-C3-C4-C5 58°; C3-C4-C5-Si6 65°	0.007
3	C1-C2-C3-C4 -118°; C2-C3-C4-C5 179°; C3-C4-C5-Si6 -74°	0.011
4	C1-C2-C3-C4 115°; C2-C3-C4-C5 178°; C3-C4-C5-Si6 -74°	0.015
5	C1-C2-C3-C4 -122°; C2-C3-C4-C5 -65°; C3-C4-C5-Si6 -70°	0.034

CC#C/C(CCC(C)=O)=N/C

conformer	shape	ΔE (eV)
1	C3-C4-C5-C6 -56°; C4-C5-C6-C7 -69°; C5-C6-C7-C8 164°	0.000
2	C3-C4-C5-C6 -56°; C4-C5-C6-C7 -69°; C5-C6-C7-C8 162°	0.000
3	C3-C4-C5-C6 78°; C4-C5-C6-C7 -177°; C5-C6-C7-C8 180°	0.032
4	C3-C4-C5-C6 -74°; C4-C5-C6-C7 177°; C5-C6-C7-C8 -177°	0.032
5	C3-C4-C5-C6 79°; C4-C5-C6-C7 -176°; C5-C6-C7-C8 -179°	0.033

CC#C/C(CCC(C)=O)=N\C

conformer	shape	ΔE (eV)
1	C3-C4-C5-C6 -180°; C4-C5-C6-C7 66°; C5-C6-C7-C8 -147°	0.000
2	C3-C4-C5-C6 -179°; C4-C5-C6-C7 -179°; C5-C6-C7-C8 178°	0.060
3	C3-C4-C5-C6 -67°; C4-C5-C6-C7 -60°; C5-C6-C7-C8 -50°	0.116

CC#C/C(CCCO)=N\C

conformer	shape	ΔE (eV)
1	C3-C4-C5-C6 -170°; C4-C5-C6-C7 -71°; C5-C6-C7-O8 87°; C6-C7-O8-H20 -38°; hydrogen bond O8-H···N9 1.86 Å	0.000
2	C3-C4-C5-C6 -84°; C4-C5-C6-C7 -80°; C5-C6-C7-O8 66°; C6-C7-O8-H20 -61°; hydrogen bond O8-H···N9 2.06 Å	0.035
3	C3-C4-C5-C6 -87°; C4-C5-C6-C7 57°; C5-C6-C7-O8 56°; C6-C7-O8-H20 -77°	0.074
4	C3-C4-C5-C6 -68°; C4-C5-C6-C7 180°; C5-C6-C7-O8 -64°; C6-C7-O8-H20 177°	0.107
5	C3-C4-C5-C6 -65°; C4-C5-C6-C7 -67°; C5-C6-C7-O8 -67°; C6-C7-O8-H20 161°	0.111

CC#C/C(CCCl)=N/C

conformer	shape	ΔE (eV)
1	C3-C4-C5-C6 -63°; C4-C5-C6-Cl7 -66°	0.000
2	C3-C4-C5-C6 92°; C4-C5-C6-Cl7 -177°	0.010
3	C3-C4-C5-C6 -106°; C4-C5-C6-Cl7 63°	0.069

CC#CC/C(=N/C)N(C)C

conformer	shape	ΔE (eV)
1	C3-C4-C5-N6 -117°; C4-C5-N8-C9 22°	0.000
2	C3-C4-C5-N6 -118°; C4-C5-N8-C9 -114°	0.000
3	C3-C4-C5-N6 -116°; C4-C5-N8-C9 -114°	0.001
4	C3-C4-C5-N6 -98°; C4-C5-N8-C9 -14°	0.062